Relaxed molecules: computed positions (Å); atoms in the order of the SMILES, hydrogens last

19
C5H7NO6
C -2.384 2.246 -1.633
C -1.725 0.944 -1.310
O -1.180 0.205 -2.085
O -1.813 0.672 0.016
C -1.146 -0.511 0.401
C 0.348 -0.345 0.308
O 0.947 0.676 0.158
O 0.944 -1.564 0.452
C 2.327 -1.525 0.537
N 2.768 -1.135 1.930
O 1.924 -0.824 2.744
O 3.974 -1.172 2.104
H -1.848 3.047 -1.127
H -2.364 2.404 -2.705
H -3.407 2.246 -1.265
H -1.448 -1.361 -0.207
H -1.405 -0.693 1.441
H 2.714 -2.522 0.368
H 2.773 -0.788 -0.124

Bonds of each atom but hydrogen, with their lengths:
C1: C2 1.495, H13 1.089, H14 1.084, H15 1.087
C2: C1 1.495, O3 1.202, O4 1.356
O3: C2 1.202
O4: C2 1.356, C5 1.412
C5: O4 1.412, C6 1.506, H16 1.088, H17 1.087
C6: C5 1.506, O7 1.193, O8 1.365
O7: C6 1.193
O8: C6 1.365, C9 1.386
C9: O8 1.386, N10 1.512, H18 1.083, H19 1.086
N10: C9 1.512, O11 1.213, O12 1.219
O11: N10 1.213
O12: N10 1.219

Double bonds: C2=O3, C6=O7, N10=O11

SMILES: CC(=O)OCC(=O)OC[N+](=O)[O-]

---

22
C8H11NO2
C -4.494 0.818 0.685
C -3.303 0.096 1.263
O -3.358 -0.533 2.300
N -2.142 0.218 0.541
C -0.941 -0.349 0.951
C 0.209 -0.236 0.268
C 1.437 -0.843 0.729
C 2.637 -0.783 0.111
C 2.926 -0.098 -1.131
C 4.155 -0.091 -1.669
O 4.518 0.521 -2.824
H -4.370 1.068 -0.367
H -4.649 1.737 1.249
H -5.373 0.194 0.812
H -2.161 0.749 -0.312
H -1.020 -0.895 1.879
H 0.218 0.327 -0.659
H 1.373 -1.396 1.657
H 3.471 -1.290 0.578
H 2.129 0.427 -1.648
H 4.992 -0.592 -1.207
H 3.749 0.953 -3.204

Bonds of each atom but hydrogen, with their lengths:
C1: C2 1.508, H12 1.088, H13 1.089, H14 1.085
C2: C1 1.508, O3 1.214, N4 1.373
O3: C2 1.214
N4: C2 1.373, C5 1.390, H15 1.005
C5: N4 1.390, C6 1.342, H16 1.080
C6: C5 1.342, C7 1.445, H17 1.085
C7: C6 1.445, C8 1.351, H18 1.082
C8: C7 1.351, C9 1.448, H19 1.082
C9: C8 1.448, C10 1.342, H20 1.085
C10: C9 1.342, O11 1.357, H21 1.079
O11: C10 1.357, H22 0.960

Double bonds: C2=O3, C5=C6, C7=C8, C9=C10

SMILES: CC(=O)N/C=C/C=C\C=C\O

---

21
C8H12O
C 2.020 0.741 -2.400
C 0.864 0.458 -1.798
C 0.358 1.153 -0.566
C 0.114 0.201 0.587
C 1.102 -0.535 1.107
O 2.392 -0.566 0.675
C -1.264 0.136 1.135
C -1.811 -1.109 1.768
C -2.318 -0.674 0.419
H 2.662 1.534 -2.033
H 2.349 0.200 -3.275
H 0.242 -0.341 -2.185
H -0.584 1.652 -0.800
H 1.070 1.931 -0.278
H 0.949 -1.180 1.961
H 2.439 -0.173 -0.204
H -1.626 1.067 1.557
H -1.178 -1.981 1.797
H -2.468 -0.995 2.616
H -1.995 -1.251 -0.435
H -3.316 -0.271 0.354

Bonds of each atom but hydrogen, with their lengths:
C1: C2 1.334, H10 1.084, H11 1.080
C2: C1 1.334, C3 1.502, H12 1.084
C3: C2 1.502, C4 1.515, H13 1.091, H14 1.093
C4: C3 1.515, C5 1.337, C7 1.484
C5: C4 1.337, O6 1.361, H15 1.081
O6: C5 1.361, H16 0.964
C7: C4 1.484, C8 1.500, C9 1.510, H17 1.084
C8: C7 1.500, C9 1.505, H18 1.078, H19 1.079
C9: C7 1.510, C8 1.505, H20 1.080, H21 1.078

Double bonds: C1=C2, C4=C5

SMILES: C=CC/C(=C\O)C1CC1

---

27
C13H11NO2
O -2.334 2.791 -0.258
C -1.389 2.055 -0.239
N -0.038 2.261 -0.343
C 0.328 0.844 -0.401
C 1.330 0.365 0.605
C 2.039 -0.808 0.353
C 2.928 -1.311 1.296
C 3.120 -0.641 2.499
C 2.420 0.533 2.754
C 1.527 1.033 1.812
C -1.178 0.525 -0.108
C -1.897 -0.339 -1.057
C -2.701 -1.423 -0.908
C -3.104 -1.810 -2.227
C -2.512 -0.932 -3.071
O -1.771 -0.027 -2.379
H 0.465 3.079 -0.645
H 0.604 0.521 -1.405
H 1.896 -1.327 -0.586
H 3.472 -2.223 1.090
H 3.814 -1.028 3.231
H 2.569 1.061 3.684
H 0.984 1.949 2.008
H -1.335 0.179 0.911
H -2.973 -1.882 0.025
H -3.745 -2.627 -2.505
H -2.516 -0.817 -4.138

Bonds of each atom but hydrogen, with their lengths:
O1: C2 1.198
C2: O1 1.198, N3 1.371, C11 1.550
N3: C2 1.371, C4 1.465, H17 1.007
C4: N3 1.465, C5 1.498, C11 1.567, H18 1.090
C5: C4 1.498, C6 1.394, C10 1.394
C6: C5 1.394, C7 1.390, H19 1.082
C7: C6 1.390, C8 1.390, H20 1.082
C8: C7 1.390, C9 1.390, H21 1.080
C9: C8 1.390, C10 1.391, H22 1.080
C10: C5 1.394, C9 1.391, H23 1.083
C11: C2 1.550, C4 1.567, C12 1.471, H24 1.088
C12: C11 1.471, C13 1.358, O16 1.364
C13: C12 1.358, C14 1.432, H25 1.075
C14: C13 1.432, C15 1.354, H26 1.075
C15: C14 1.354, O16 1.359, H27 1.073
O16: C12 1.364, C15 1.359

Double bond: O1=C2
Aromatic bonds: C5:C6, C5:C10, C6:C7, C7:C8, C8:C9, C9:C10, C12:C13, C12:O16, C13:C14, C14:C15, C15:O16

SMILES: O=C1N[C@@H](c2ccccc2)[C@@H]1c1ccco1

---

23
C9H14
C 2.356 1.210 -2.631
C 2.608 0.636 -1.456
C 1.889 -0.564 -0.927
C 1.109 -0.249 0.343
C 0.171 -1.326 0.850
C -0.938 -0.591 0.670
C -2.391 -0.803 0.903
C -2.975 0.237 1.857
C -0.179 0.614 0.142
H 1.603 0.809 -3.299
H 2.892 2.089 -2.958
H 3.366 1.068 -0.810
H 1.199 -0.949 -1.683
H 2.609 -1.359 -0.711
H 1.779 0.160 1.104
H 0.343 -2.331 1.215
H -2.918 -0.747 -0.053
H -2.549 -1.809 1.296
H -2.835 1.243 1.464
H -4.042 0.079 2.003
H -2.485 0.186 2.829
H -0.234 1.515 0.753
H -0.375 0.878 -0.900

Bonds of each atom but hydrogen, with their lengths:
C1: C2 1.332, H10 1.084, H11 1.080
C2: C1 1.332, C3 1.496, H12 1.086
C3: C2 1.496, C4 1.523, H13 1.094, H14 1.094
C4: C3 1.523, C5 1.516, C9 1.563, H15 1.093
C5: C4 1.516, C6 1.343, H16 1.083
C6: C5 1.343, C7 1.487, C9 1.519
C7: C6 1.487, C8 1.527, H17 1.093, H18 1.092
C8: C7 1.527, H19 1.089, H20 1.088, H21 1.090
C9: C4 1.563, C6 1.519, H22 1.090, H23 1.093

Double bonds: C1=C2, C5=C6

SMILES: C=CC[C@@H]1C=C(CC)C1

---

25
C8H12O4S
C -2.895 -2.138 -1.266
C -1.634 -1.903 -0.881
C -1.176 -0.539 -0.685
C 0.041 -0.075 -0.347
C 0.333 1.405 -0.311
O 1.262 1.847 -0.954
C -0.512 2.252 0.597
C -0.269 1.865 2.062
O 1.066 2.070 2.452
S 1.422 -1.080 0.117
C 2.526 -0.989 -1.250
O 1.009 -2.441 0.277
O 2.028 -0.397 1.230
H -3.254 -3.144 -1.424
H -3.594 -1.327 -1.428
H -0.941 -2.711 -0.712
H -1.932 0.219 -0.873
H -0.245 3.293 0.432
H -1.572 2.105 0.371
H -0.888 2.501 2.692
H -0.577 0.829 2.228
H 1.581 1.307 2.163
H 2.740 0.057 -1.451
H 3.418 -1.528 -0.939
H 2.059 -1.475 -2.102

Bonds of each atom but hydrogen, with their lengths:
C1: C2 1.339, H14 1.080, H15 1.083
C2: C1 1.339, C3 1.452, H16 1.078
C3: C2 1.452, C4 1.346, H17 1.087
C4: C3 1.346, C5 1.509, S10 1.770
C5: C4 1.509, O6 1.213, C7 1.502
O6: C5 1.213
C7: C5 1.502, C8 1.535, H18 1.087, H19 1.094
C8: C7 1.535, O9 1.406, H20 1.088, H21 1.093
O9: C8 1.406, H22 0.965
S10: C4 1.770, C11 1.759, O12 1.431, O13 1.440
C11: S10 1.759, H23 1.086, H24 1.088, H25 1.086
O12: S10 1.431
O13: S10 1.440

Double bonds: C1=C2, C3=C4, C5=O6, S10=O12, S10=O13

SMILES: C=C/C=C(/C(=O)CCO)S(C)(=O)=O

---

24
C10H13N
C 1.899 -3.242 1.922
C 1.406 -2.413 1.197
C 0.798 -1.387 0.351
C -0.706 -1.271 0.625
C -1.339 -0.193 -0.246
C -0.657 1.156 -0.051
C -1.303 2.246 -0.914
C -1.185 1.959 -2.345
N -1.078 1.704 -3.468
C 0.842 1.042 -0.318
C 1.482 -0.031 0.555
H 2.334 -3.975 2.553
H 0.932 -1.684 -0.695
H -0.847 -1.029 1.682
H -1.187 -2.234 0.451
H -2.405 -0.110 -0.019
H -1.261 -0.482 -1.299
H -0.796 1.465 0.990
H -0.833 3.211 -0.724
H -2.362 2.343 -0.675
H 0.996 0.797 -1.372
H 1.326 2.004 -0.141
H 2.545 -0.119 0.332
H 1.397 0.245 1.609

Bonds of each atom but hydrogen, with their lengths:
C1: C2 1.207, H12 1.061
C2: C1 1.207, C3 1.462
C3: C2 1.462, C4 1.533, C11 1.532, H13 1.096
C4: C3 1.533, C5 1.524, H14 1.093, H15 1.090
C5: C4 1.524, C6 1.524, H16 1.093, H17 1.095
C6: C5 1.524, C7 1.533, C10 1.527, H18 1.095
C7: C6 1.533, C8 1.464, H19 1.090, H20 1.090
C8: C7 1.464, N9 1.157
N9: C8 1.157
C10: C6 1.527, C11 1.524, H21 1.093, H22 1.091
C11: C3 1.532, C10 1.524, H23 1.090, H24 1.093

Triple bonds: C1#C2, C8#N9

SMILES: C#C[C@H]1CC[C@H](CC#N)CC1

---

24
C9H12FNO
C 2.142 -4.902 -0.345
C 2.270 -3.489 0.163
O 3.201 -3.119 0.847
N 1.239 -2.648 -0.186
C 1.182 -1.327 0.236
C 0.189 -0.482 -0.087
C 0.160 0.883 0.375
C -0.820 1.763 0.080
C -0.805 3.128 0.561
C -1.743 4.068 0.354
C -3.012 3.883 -0.400
F -3.138 4.890 -1.355
H 3.114 -5.231 -0.699
H 1.853 -5.542 0.487
H 1.407 -5.005 -1.139
H 0.499 -3.007 -0.761
H 2.019 -1.039 0.856
H -0.629 -0.821 -0.713
H 0.984 1.208 1.002
H -1.643 1.432 -0.542
H 0.060 3.402 1.153
H -1.598 5.054 0.777
H -3.055 2.931 -0.923
H -3.877 3.967 0.259

Bonds of each atom but hydrogen, with their lengths:
C1: C2 1.507, H13 1.086, H14 1.089, H15 1.087
C2: C1 1.507, O3 1.213, N4 1.376
O3: C2 1.213
N4: C2 1.376, C5 1.388, H16 1.004
C5: N4 1.388, C6 1.343, H17 1.081
C6: C5 1.343, C7 1.441, H18 1.084
C7: C6 1.441, C8 1.350, H19 1.085
C8: C7 1.350, C9 1.447, H20 1.083
C9: C8 1.447, C10 1.344, H21 1.083
C10: C9 1.344, C11 1.488, H22 1.083
C11: C10 1.488, F12 1.394, H23 1.087, H24 1.091
F12: C11 1.394

Double bonds: C2=O3, C5=C6, C7=C8, C9=C10

SMILES: CC(=O)N/C=C/C=C/C=C\CF